## Bond lengths and angles (calculated, isolated molecules, atoms numbered as in the SMILES, hydrogens last)

### C/C(=C/C1CCC1)CN

| bond | length (Å) |
| --- | --- |
| C1-C2 | 1.501 |
| C2=C3 | 1.340 |
| C3-C4 | 1.486 |
| C4-C5 | 1.551 |
| C5-C6 | 1.543 |
| C6-C7 | 1.543 |
| C2-C8 | 1.508 |
| C8-N9 | 1.467 |
| C7-C4 | 1.552 |

| angle | value (degrees) |
| --- | --- |
| C1-C2-C3 | 121.0 |
| C1-C2-C8 | 115.3 |
| C3-C2-C8 | 123.7 |
| C2-C3-C4 | 128.2 |
| C3-C4-C5 | 118.6 |
| C3-C4-C7 | 118.1 |
| C5-C4-C7 | 87.2 |
| C4-C5-C6 | 88.5 |
| C5-C6-C7 | 87.9 |
| C6-C7-C4 | 88.5 |
| C2-C8-N9 | 114.9 |

### C/C(=C\C1CCC1)CN

| bond | length (Å) |
| --- | --- |
| C1-C2 | 1.500 |
| C2=C3 | 1.340 |
| C3-C4 | 1.486 |
| C4-C5 | 1.552 |
| C5-C6 | 1.543 |
| C6-C7 | 1.543 |
| C2-C8 | 1.505 |
| C8-N9 | 1.466 |
| C7-C4 | 1.551 |

| angle | value (degrees) |
| --- | --- |
| C1-C2-C3 | 125.3 |
| C1-C2-C8 | 115.1 |
| C3-C2-C8 | 119.6 |
| C2-C3-C4 | 128.2 |
| C3-C4-C5 | 118.1 |
| C3-C4-C7 | 118.5 |
| C5-C4-C7 | 87.3 |
| C4-C5-C6 | 88.5 |
| C5-C6-C7 | 87.9 |
| C6-C7-C4 | 88.5 |
| C2-C8-N9 | 110.4 |

### C=C[C@H](C[C@H](C=C)S(C)(=O)=O)c1ccco1

| bond | length (Å) |
| --- | --- |
| C1=C2 | 1.332 |
| C2-C3 | 1.506 |
| C3-C4 | 1.535 |
| C4-C5 | 1.538 |
| C5-C6 | 1.497 |
| C6=C7 | 1.331 |
| C5-S8 | 1.798 |
| S8-C9 | 1.766 |
| S8=O10 | 1.435 |
| S8=O11 | 1.438 |
| C3-C12 | 1.493 |
| C12:C13 | 1.357 |
| C13:C14 | 1.433 |
| C14:C15 | 1.353 |
| C15:O16 | 1.360 |
| O16:C12 | 1.363 |

| angle | value (degrees) |
| --- | --- |
| C1-C2-C3 | 126.5 |
| C2-C3-C4 | 114.6 |
| C2-C3-C12 | 109.8 |
| C4-C3-C12 | 111.9 |
| C3-C4-C5 | 113.3 |
| C4-C5-C6 | 113.3 |
| C4-C5-S8 | 106.8 |
| C6-C5-S8 | 109.6 |
| C5-C6-C7 | 124.0 |
| C5-S8-C9 | 104.5 |
| C5-S8-O10 | 108.1 |
| C5-S8-O11 | 107.8 |
| C9-S8-O10 | 108.3 |
| C9-S8-O11 | 107.5 |

### C[Si](C)(C)C[C@@H](O)S

| bond | length (Å) |
| --- | --- |
| C1-Si2 | 1.868 |
| Si2-C3 | 1.864 |
| Si2-C4 | 1.870 |
| Si2-C5 | 1.892 |
| C5-C6 | 1.513 |
| C6-O7 | 1.414 |
| C6-S8 | 1.824 |

| angle | value (degrees) |
| --- | --- |
| C1-Si2-C3 | 110.4 |
| C1-Si2-C4 | 109.8 |
| C1-Si2-C5 | 109.0 |
| C3-Si2-C4 | 109.4 |
| C3-Si2-C5 | 110.8 |
| C4-Si2-C5 | 107.3 |
| Si2-C5-C6 | 114.2 |
| C5-C6-O7 | 107.6 |
| C5-C6-S8 | 114.2 |
| O7-C6-S8 | 111.6 |